**Proton affinities (calculated, isolated molecules, 298.15 K, ±2 kJ/mol)**

**OCC1CN(O)CCO1**

ion formed,atom,proton affinity (kJ/mol)
OCC1C[NH+](O)CCO1,N,917
OCC1CN(O)CC[OH+]1,O,842

**N#Cc1ccc(-c2c[nH]c(=O)nc2N)cc1**

ion formed,atom,proton affinity (kJ/mol)
N#Cc1ccc(-c2c[nH]c(=O)[nH+]c2N)cc1,N,943
N#Cc1ccc(-c2c[nH]c(=O)nc2[NH3+])cc1,N,814
[NH+]#Cc1ccc(-c2c[nH]c(=O)nc2N)cc1,N,807

**CS(=O)(=O)CC=NCO**

ion formed,atom,proton affinity (kJ/mol)
CS(=O)(=O)CC=[NH+]CO,N,917
CS(=O)(=O)CC=NC[OH2+],O,835

**CC(=O)OCCc1cccc(C(F)(F)F)c1**

ion formed,atom,proton affinity (kJ/mol)
CC(=[OH+])OCCc1cccc(C(F)(F)F)c1,O,843
CC(=O)[OH+]CCc1cccc(C(F)(F)F)c1,O,773